**Geometry, calculated (isolated molecules, Å, at the energy minimum)**

O=C(O)C/C=C/C=C\C=C\CF, C9H11FO2

23
O=C(O)C/C=C/C=C\C=C\CF
C -0.669 -1.020 -0.978
H -2.921 0.351 -0.522
C -0.838 0.238 -0.278
H 0.037 0.719 0.142
H 2.884 -2.881 -1.475
C -3.275 2.058 1.656
F 4.820 -2.469 0.382
H -3.982 3.067 3.058
H 4.182 -0.576 0.120
O -3.276 3.178 2.409
C 0.493 -1.680 -1.165
H 4.950 -1.361 -1.278
H -1.574 -1.459 -1.384
H 1.865 -0.338 -0.121
H -2.547 2.908 -0.113
H 0.467 -2.614 -1.713
C 2.920 -1.951 -0.919
C 1.796 -1.258 -0.690
C -2.221 2.128 0.581
C 4.257 -1.502 -0.449
O -4.043 1.152 1.836
C -2.032 0.827 -0.125
H -1.292 2.482 1.026

Rotational constants (GHz): 2.114, 0.227, 0.214

O=C(O)C/C=C/C=C\C=C/O, C8H10O3

21
O=C(O)C/C=C/C=C\C=C/O
H -1.477 0.891 1.605
C 1.405 -2.729 0.349
C 0.545 0.401 -0.013
H 1.717 0.871 -1.771
H 0.161 -1.889 -0.813
H 3.293 -0.886 -1.631
O 0.164 -2.612 -0.175
C 2.490 -0.869 -0.903
H -1.294 2.603 1.309
H -4.622 1.871 0.642
O -3.056 1.708 -0.996
H -0.362 1.973 -1.071
C -0.377 1.358 -0.178
H 3.407 -2.262 0.521
H 1.467 -3.557 1.039
O -3.785 1.813 1.119
C 2.472 -1.968 0.064
H 0.516 -0.222 0.875
C 1.611 0.152 -0.968
C -1.455 1.640 0.815
C -2.820 1.714 0.182

Rotational constants (GHz): 2.255, 0.443, 0.406

O=C(O)C/C=C/C=C/C=C/OC(F)(F)F, C9H9F3O3

24
O=C(O)C/C=C/C=C/C=C/OC(F)(F)F
F -1.619 0.097 5.860
O 3.056 -0.255 -5.211
F -2.027 -1.924 5.279
H 2.849 -0.729 -6.026
C -1.474 0.028 1.856
H -0.082 0.940 -2.899
C -2.471 -0.670 5.177
F -3.657 -0.594 5.744
H 1.809 0.073 -0.653
C 1.884 -0.087 -4.564
H 2.333 1.706 -3.586
H -0.532 -0.588 3.674
C 2.073 0.687 -3.285
H -1.248 0.633 -0.751
O 0.840 -0.496 -4.994
H 0.647 -0.251 1.486
C -0.308 0.354 -0.284
H -2.424 0.303 1.417
C 0.855 0.676 -2.423
C -0.293 0.029 1.022
O -2.595 -0.277 3.896
C -1.430 -0.301 3.147
C 0.871 0.354 -1.123
H 2.942 0.292 -2.760

Rotational constants (GHz): 2.776, 0.110, 0.109

O=C(O)C/C=C/C=C/C=C\OC(F)(F)F, C9H9F3O3

24
O=C(O)C/C=C/C=C/C=C\OC(F)(F)F
H -2.181 -0.692 -2.066
H -0.559 -1.721 -0.527
C -0.716 0.386 -1.017
H 2.862 -2.556 2.642
H -5.286 2.631 -2.781
F 3.571 -0.980 4.529
H -0.288 1.362 -0.813
C -3.838 1.510 -2.428
O 3.014 -0.474 2.436
O -4.537 0.651 -1.962
C 0.884 -0.633 0.551
H -2.156 1.380 -3.667
H -1.909 2.386 -2.258
C -0.134 -0.744 -0.324
O -4.329 2.674 -2.902
C 3.993 -0.499 3.359
C -2.341 1.442 -2.590
F 5.025 -1.255 2.980
H 1.047 -2.752 1.045
F 4.417 0.735 3.537
C 2.447 -1.703 2.129
H 1.306 0.343 0.756
C -1.741 0.279 -1.874
C 1.450 -1.768 1.244

Rotational constants (GHz): 1.899, 0.125, 0.123

O=C(O)C/C=C/C=C\C=C/OC(F)(F)F, C9H9F3O3

24
O=C(O)C/C=C/C=C\C=C/OC(F)(F)F
F 1.562 0.274 5.516
C -0.187 -0.604 -3.565
H 0.878 -0.698 -3.356
H -1.361 0.849 2.046
C -0.666 -1.879 -4.212
C 0.875 1.329 5.077
H 0.689 -0.047 -1.074
C -1.159 0.354 0.024
H 1.483 0.344 0.872
C -0.961 -0.255 -2.339
H -0.180 -3.099 -5.540
O 0.199 -2.296 -5.160
C -0.665 0.606 1.255
H 2.244 0.780 3.116
H -2.233 0.407 -0.111
F 1.720 2.361 5.058
H -0.284 0.176 -4.326
O 0.317 1.107 3.872
C -0.391 0.006 -1.155
C 0.736 0.573 1.617
F -0.093 1.590 5.931
C 1.200 0.808 2.846
H -2.040 -0.224 -2.433
O -1.685 -2.461 -3.959

Rotational constants (GHz): 2.238, 0.127, 0.125

O=C(O)C/C=C/C=C\C=C\OC(F)(F)F, C9H9F3O3

24
O=C(O)C/C=C/C=C\C=C\OC(F)(F)F
C -4.409 1.036 -1.032
O -5.109 2.135 -0.681
H -5.704 2.323 -1.417
H 3.772 -1.237 0.005
H -0.692 -2.238 -1.093
C -2.497 -0.428 -0.376
C 3.172 -0.409 0.356
H 1.352 0.553 0.612
H -2.949 1.508 0.438
O -4.564 0.473 -2.082
H -2.912 -1.289 -0.886
F 5.178 -0.615 2.227
C -0.252 -1.384 -0.592
C -1.175 -0.348 -0.173
F 5.643 1.454 1.844
C 1.849 -0.326 0.225
H -4.088 0.260 0.885
C 1.086 -1.375 -0.419
O 3.865 0.638 0.941
H -0.777 0.529 0.325
C 5.128 0.362 1.321
H 1.652 -2.221 -0.787
C -3.461 0.622 0.064
F 5.891 -0.022 0.295

Rotational constants (GHz): 1.700, 0.130, 0.125